# Geometry, computed (gas phase, Å, at the energy minimum)

48
C19H26N2O
C -4.819 1.645 1.960
C -0.768 0.496 1.395
H 2.972 -0.799 -2.571
H 0.525 -3.353 -1.138
H -5.738 2.218 1.831
H 3.202 0.714 0.745
H 3.010 -3.689 -1.703
C 1.382 -0.344 0.303
C 0.708 -1.239 -0.750
C -2.493 1.641 2.842
H -2.852 0.519 -2.783
N -2.379 1.008 -0.846
H 5.069 0.407 -1.637
H 2.654 0.900 -0.914
H -5.093 0.717 2.469
H 5.251 -1.559 -3.191
C 0.481 0.841 0.625
H -4.199 2.529 3.823
C 2.766 0.172 -0.101
C -3.258 0.750 -1.807
C -5.056 1.038 -0.486
C -1.858 1.575 1.456
H -2.666 0.621 3.189
H -3.656 3.403 2.399
H -6.135 1.056 -0.379
H -0.337 -1.348 -0.459
C 1.315 -2.644 -0.886
C 3.368 -1.582 -1.918
H -1.397 2.535 1.206
H 3.816 -1.687 0.202
H -1.790 2.102 3.536
C 4.885 -1.706 -2.177
O -0.924 -0.561 1.964
C -4.244 1.315 0.610
C 3.703 -0.917 -0.568
H 1.012 1.582 1.237
H 0.177 1.361 -0.287
C 5.091 -0.569 -1.150
H 5.953 -0.620 -0.488
H 1.687 -2.948 0.095
C -3.811 2.403 2.813
C 2.441 -2.782 -1.920
H 5.264 -2.654 -1.793
H 0.701 -0.724 -1.716
C -2.872 1.285 0.370
H 2.013 -2.915 -2.916
H 1.487 -0.941 1.214
N -4.586 0.749 -1.698
SMILES: O=C(C[C@H]1CCC[C@@H]2CC[C@H]2C1)[C@@H]1CCCc2cncnc21

52
C19H29NO2S
H -0.594 -6.055 -0.872
C -2.224 -3.210 -1.010
C 0.540 -0.036 1.574
N -0.516 -4.415 -2.230
H -3.967 -4.405 -0.553
O -0.068 5.580 1.907
H -2.528 -4.841 0.353
C -0.199 1.960 -1.053
H -0.288 -3.703 -0.251
C 2.862 5.564 2.409
H 1.023 -2.318 -1.843
H 0.788 4.475 -0.924
C 2.133 5.053 1.377
H 5.095 5.569 2.678
H -0.456 -1.846 -2.663
H -1.216 -0.609 -0.707
H 0.113 2.726 2.337
H -0.785 -6.444 -2.588
C 4.226 4.665 0.901
H 1.357 2.458 0.315
H 0.473 -4.490 -2.431
C 0.341 -1.240 0.663
H -2.948 -6.579 -1.333
H -1.408 2.864 1.495
C -0.452 2.333 1.488
C -2.545 -5.616 -1.650
C -0.724 -3.387 -1.213
H -0.370 -1.933 1.125
H 0.855 -0.387 2.558
C 0.299 2.697 0.200
H 1.287 -1.780 0.568
H -2.649 -2.832 -1.945
H -0.080 2.611 -1.919
H -0.844 4.498 -0.216
H 2.453 6.056 3.273
C 0.684 5.011 1.139
C -1.039 -5.713 -1.821
C 4.228 5.309 2.098
C -2.886 -4.532 -0.634
S 0.710 0.465 -1.551
H -2.412 -2.465 -0.235
C -0.169 -0.914 -0.744
H -2.990 -5.368 -2.616
C 0.195 4.216 -0.045
H -1.169 0.711 2.681
C -0.042 -2.110 -1.689
C -0.712 0.845 1.700
O 2.964 4.496 0.445
H -1.466 0.517 0.984
H -1.261 1.719 -0.985
H 5.008 4.281 0.271
H 1.370 0.550 1.180
SMILES: O=C(C[C@H]1CCCC[C@H](C[C@H]2CCCCN2)SC1)c1ccco1